## Binding of pairs of molecules, computed (isolated molecules, best geometry found, against the relaxed molecules far apart, ±0.004 eV)

| pair | binding energy (eV) | closest contact |
| --- | --- | --- |
| C[SiH2]CC#N with bromomethane (CBr) | 0.214 | N···H 2.48 Å |